Reaction enthalpies from bond strengths (computed, isolated molecules, 298.15 K, bond dissociation enthalpies in kcal/mol, ±0.5 kcal/mol)

CN(C)CN(C)C(=O)CS(C)(=O)=O + [H][H] -> CNC + CN(C)C(=O)CS(C)(=O)=O
Broken: N-C in CN(C)CN(C)C(=O)CS(C)(=O)=O 76.5, H-H in [H][H] 104.1
Formed: N-H in CNC 93.8, C-H in CN(C)C(=O)CS(C)(=O)=O 93.3
ΔH = 180.6 - 187.1 = -6.5 kcal/mol

CN(CBr)C(=O)CCN + O -> CN(CBr)C(=O)O + CCN
Broken: C-C in CN(CBr)C(=O)CCN 89.6, O-H in O 118.6
Formed: C-O in CN(CBr)C(=O)O 108.8, C-H in CCN 101.7
ΔH = 208.2 - 210.5 = -2.3 kcal/mol